## Torsional energies, computed (gas phase, the rest relaxed at each angle, atoms numbered as in the SMILES, hydrogens last, machine-learned potential, ±0.4 kJ/mol)

### C[C@@H](Cl)[C@@H]1CO1

| C1-C2-C4-C5 angle (degrees) | relative energy (kJ/mol) |
| --- | --- |
| 0 | 13 |
| 60 | 11 |
| 120 | 5 |
| 180 | 9 |
| 240 | 11 |
| 300 | 19 |

### ClCc1ccc[nH]1

| Cl1-C2-C3-C4 angle (degrees) | relative energy (kJ/mol) |
| --- | --- |
| 0 | 13 |
| 60 | 9 |
| 120 | 0 |
| 180 | 6 |
| 240 | 0 |
| 300 | 9 |

### CC[C@@H]1NC(=O)[C@@H]1C(F)(F)F

| C5-C7-C8-F9 angle (degrees) | relative energy (kJ/mol) |
| --- | --- |
| 0 | 19 |
| 60 | 3 |
| 120 | 19 |
| 180 | 3 |
| 240 | 19 |
| 300 | 3 |

### Cc1ccc(CF)cc1

| C4-C5-C6-F7 angle (degrees) | relative energy (kJ/mol) |
| --- | --- |
| 0 | 2 |
| 60 | 1 |
| 120 | 1 |
| 180 | 2 |
| 240 | 1 |
| 300 | 1 |

### Cc1cccc(C(N)=O)c1

| C5-C6-C7-N8 angle (degrees) | relative energy (kJ/mol) |
| --- | --- |
| 0 | 1 |
| 60 | 8 |
| 120 | 9 |
| 180 | 2 |
| 240 | 9 |
| 300 | 8 |